# Reaction enthalpies from bond strengths, computed (isolated molecules, 298.15 K, bond dissociation enthalpies in kJ/mol, ±2 kJ/mol)

CSc1coc(Cl)n1 + F (hydrogen fluoride) -> CSc1coc(F)n1 + Cl (hydrogen chloride): ΔH 6 kJ/mol
  broken: C-Cl in CSc1coc(Cl)n1 414, F-H in F (hydrogen fluoride) 570
  formed: C-F in CSc1coc(F)n1 547, Cl-H in Cl (hydrogen chloride) 431